# Computed reaction enthalpies from bond strengths (isolated molecules, 298.15 K, bond dissociation enthalpies in kJ/mol, ±2 kJ/mol)

C=Cc1ccc(CC)o1 + hydrogen fluoride (F) -> fluoromethane (CF) + C=Cc1ccc(C)o1: ΔH 57 kJ/mol
  broken: C-C in C=Cc1ccc(CC)o1 302, F-H in hydrogen fluoride (F) 570
  formed: C-F in fluoromethane (CF) 461, C-H in C=Cc1ccc(C)o1 354

C=Cc1ccc(Cl)o1 + hydrogen peroxide (OO) -> Oc1ccc(Cl)o1 + vinyl alcohol (C=CO): ΔH -212 kJ/mol
  broken: C-C in C=Cc1ccc(Cl)o1 531, O-O in hydrogen peroxide (OO) 210
  formed: C-O in Oc1ccc(Cl)o1 494, C-O in vinyl alcohol (C=CO) 459